Computed enthalpies of homolysis of C#CN1CCC(Cc2ccccc2)C1 (gas phase, 298.15 K, from a machine-learned potential, ±0.6 kcal/mol)

| bond | radicals formed | enthalpy of homolysis (kcal/mol) |
| --- | --- | --- |
| C-H | C#CN1CCC(Cc2cc[c]cc2)C1 + [H] (hydrogen atom) | 112.9 |
| C-H | C#CN1CCC(Cc2c[c]ccc2)C1 + [H] (hydrogen atom) | 112.5 |
| C-N | [C]#C + c1ccc(CC2CC[N]C2)cc1 | 112.3 |
| C-H | C#CN1CCC(Cc2[c]cccc2)C1 + [H] (hydrogen atom) | 112.3 |
| C-H | [C]#CN1CCC(Cc2ccccc2)C1 + [H] (hydrogen atom) | 111.4 |
| C-C | C#CN1CCC([CH2])C1 + [c]1ccccc1 (phenyl radical) | 103.2 |
| C-H | C#CN1C[CH]C(Cc2ccccc2)C1 + [H] (hydrogen atom) | 97.9 |
| C-H | C#CN1CC[C](Cc2ccccc2)C1 + [H] (hydrogen atom) | 96.3 |
| C-H | C#CN1[CH]CC(Cc2ccccc2)C1 + [H] (hydrogen atom) | 91.4 |
| C-H | C#CN1[CH]C(Cc2ccccc2)CC1 + [H] (hydrogen atom) | 90.6 |
| C-H | C#CN1CCC([CH]c2ccccc2)C1 + [H] (hydrogen atom) | 88.5 |
| C-C | C#CN1C[CH]CC1 + [CH2]c1ccccc1 (benzyl radical) | 75.7 |